Computed enthalpies of homolysis of Nc1cscc1Cl (gas phase, 298.15 K, ±0.019 eV)

| bond | radicals formed | enthalpy of homolysis (eV) |
| --- | --- | --- |
| N-H | [NH]c1cscc1Cl + hydrogen atom, [H] | 3.852 |
| C-Cl | Nc1[c]csc1 + chlorine atom, [Cl] | 4.310 |
| C-N | amino radical, [NH2] + Clc1[c]csc1 | 4.648 |
| C-H | Nc1[c]scc1Cl + hydrogen atom, [H] | 5.143 |
| C-H | Nc1cs[c]c1Cl + hydrogen atom, [H] | 5.179 |